Calculated geometry and vibrations of C[C@H]1CN1C#N, C4H6N2 (gas phase, Å, at the energy minimum)

Harmonic vibrations (cm^-1): 155, 181, 225, 351, 395, 567, 589, 750, 783, 900, 946, 1045, 1090, 1120, 1149, 1204, 1215, 1280, 1410, 1453, 1492, 1506, 1518, 2277, 3050, 3128, 3137, 3143, 3167, 3245
Zero-point energy: 60.7 kcal/mol
Entropy at 298.15 K (vibrations below 60 cm^-1 counted as 60): 320.3 J/(mol K)
Rotational constants (GHz): 9.971, 2.351, 2.093

12
C[C@H]1CN1C#N
H 0.547 -0.928 -2.157
H -1.155 -1.040 -1.698
C 0.152 -0.405 -0.128
N -0.579 0.595 0.690
C 0.872 0.756 0.432
H 1.098 1.594 -0.210
H 0.325 -1.350 0.370
C -0.903 0.202 1.941
H 1.532 0.601 1.273
C -0.243 -0.461 -1.570
N -1.232 -0.108 3.009
H -0.414 0.544 -1.950